# Calculated bond dissociation enthalpy by substituent (gas phase, 298.15 K, machine-learned potential, ±0.5 kcal/mol)

substituent: molecule; product; bond dissociation enthalpy (kcal/mol)
- formyl: O=CCOC(=O)C(O)C=O; [O]CC=O + O=[C]C(O)C=O; 99.8
- methoxycarbonyl: COC(=O)C(O)C(=O)OCC=O; COC(=O)C(O)[C]=O + [O]CC=O; 100.1
- acetyl: CC(=O)C(O)C(=O)OCC=O; CC(=O)C(O)[C]=O + [O]CC=O; 100.4
- hydroxy: O=CCOC(=O)C(O)O; [O]CC=O + O=[C]C(O)O; 100.7
- ethynyl: C#CC(O)C(=O)OCC=O; C#CC(O)[C]=O + [O]CC=O; 100.9
- amino: NC(O)C(=O)OCC=O; NC(O)[C]=O + [O]CC=O; 101.0
- acetamido: CC(=O)NC(O)C(=O)OCC=O; CC(=O)NC(O)[C]=O + [O]CC=O; 101.0
- methyl: CC(O)C(=O)OCC=O; CC(O)[C]=O + [O]CC=O; 101.1
- methoxy: COC(O)C(=O)OCC=O; COC(O)[C]=O + [O]CC=O; 101.5
- cyclopropyl: O=CCOC(=O)C(O)C1CC1; [O]CC=O + O=[C]C(O)C1CC1; 101.6
- chloro: O=CCOC(=O)C(O)Cl; [O]CC=O + O=[C]C(O)Cl; 101.8
- methylsulfonyl: CS(=O)(=O)C(O)C(=O)OCC=O; CS(=O)(=O)C(O)[C]=O + [O]CC=O; 102.4

- vinyl: C=Cc1ccc2ccc(C(=O)O)cc2n1; C=Cc1[c]cc2ccc(C(=O)O)cc2n1 + [H]; 112.1
- isopropyl: CC(C)c1ccc2ccc(C(=O)O)cc2n1; CC(C)c1[c]cc2ccc(C(=O)O)cc2n1 + [H]; 112.6
- methyl: Cc1ccc2ccc(C(=O)O)cc2n1; Cc1[c]cc2ccc(C(=O)O)cc2n1 + [H]; 112.7
- ethyl: CCc1ccc2ccc(C(=O)O)cc2n1; CCc1[c]cc2ccc(C(=O)O)cc2n1 + [H]; 112.8
- mercapto: O=C(O)c1ccc2ccc(S)nc2c1; O=C(O)c1ccc2c[c]c(S)nc2c1 + [H]; 113.7
- ethynyl: C#Cc1ccc2ccc(C(=O)O)cc2n1; C#Cc1[c]cc2ccc(C(=O)O)cc2n1 + [H]; 114.1
- acetoxy: CC(=O)Oc1ccc2ccc(C(=O)O)cc2n1; CC(=O)Oc1[c]cc2ccc(C(=O)O)cc2n1 + [H]; 114.2
- chloro: O=C(O)c1ccc2ccc(Cl)nc2c1; O=C(O)c1ccc2c[c]c(Cl)nc2c1 + [H]; 114.7
- methoxycarbonyl: COC(=O)c1ccc2ccc(C(=O)O)cc2n1; COC(=O)c1[c]cc2ccc(C(=O)O)cc2n1 + [H]; 115.1
- acetyl: CC(=O)c1ccc2ccc(C(=O)O)cc2n1; CC(=O)c1[c]cc2ccc(C(=O)O)cc2n1 + [H]; 115.2
- formyl: O=Cc1ccc2ccc(C(=O)O)cc2n1; O=Cc1[c]cc2ccc(C(=O)O)cc2n1 + [H]; 115.4
- carboxy: O=C(O)c1ccc2ccc(C(=O)O)nc2c1; O=C(O)c1ccc2c[c]c(C(=O)O)nc2c1 + [H]; 116.1

- H: CC(=O)CC(O)[SiH3]; C[C]=O + [CH2]C(O)[SiH3]; 83.7
- 4-methoxyphenyl: COc1ccc(CC(=O)CC(O)[SiH3])cc1; COc1ccc(C[C]=O)cc1 + [CH2]C(O)[SiH3]; 84.8
- methylthio: CSCC(=O)CC(O)[SiH3]; CSC[C]=O + [CH2]C(O)[SiH3]; 84.9
- cyanomethyl: N#CCCC(=O)CC(O)[SiH3]; N#CCC[C]=O + [CH2]C(O)[SiH3]; 84.9
- difluoromethyl: O=C(CC(F)F)CC(O)[SiH3]; O=[C]CC(F)F + [CH2]C(O)[SiH3]; 85.0
- acetoxy: CC(=O)OCC(=O)CC(O)[SiH3]; CC(=O)OC[C]=O + [CH2]C(O)[SiH3]; 85.2